# Effects of one substituent (computed, isolated molecules, 298.15 K, ±0.5 kcal/mol)

## Bond dissociation enthalpy

{"substituent": "methyl", "molecule": "C#CC(N)C(=O)OCC", "product": "C#C[CH]N + CCO[C]=O", "bond_dissociation_enthalpy_kcal_per_mol": 72.4}
{"substituent": "aminomethyl", "molecule": "C#CC(N)C(=O)OCCN", "product": "C#C[CH]N + NCCO[C]=O", "bond_dissociation_enthalpy_kcal_per_mol": 72.6}
{"substituent": "ethynyl", "molecule": "C#CCOC(=O)C(N)C#C", "product": "C#CCO[C]=O + C#C[CH]N", "bond_dissociation_enthalpy_kcal_per_mol": 72.8}
{"substituent": "methylsulfonyl", "molecule": "C#CC(N)C(=O)OCS(C)(=O)=O", "product": "C#C[CH]N + CS(=O)(=O)CO[C]=O", "bond_dissociation_enthalpy_kcal_per_mol": 74.0}
{"substituent": "formyl", "molecule": "C#CC(N)C(=O)OCC=O", "product": "C#C[CH]N + O=[C]OCC=O", "bond_dissociation_enthalpy_kcal_per_mol": 74.1}

{"substituent": "aminomethyl", "molecule": "CC(C)CNCCN", "product": "CC(C)CN[CH]CN + [H]", "bond_dissociation_enthalpy_kcal_per_mol": 90.0}
{"substituent": "cyclopropyl", "molecule": "CC(C)CNCC1CC1", "product": "CC(C)CN[CH]C1CC1 + [H]", "bond_dissociation_enthalpy_kcal_per_mol": 91.2}
{"substituent": "dimethylamino", "molecule": "CC(C)CNCN(C)C", "product": "CC(C)CN[CH]N(C)C + [H]", "bond_dissociation_enthalpy_kcal_per_mol": 91.3}
{"substituent": "isopropyl", "molecule": "CC(C)CNCC(C)C", "product": "CC(C)[CH]NCC(C)C + [H]", "bond_dissociation_enthalpy_kcal_per_mol": 92.0}
{"substituent": "methoxy", "molecule": "COCNCC(C)C", "product": "CO[CH]NCC(C)C + [H]", "bond_dissociation_enthalpy_kcal_per_mol": 94.5}

## Proton affinity

{"substituent": "formyl", "molecule": "CC(=O)OCOC(=O)c1cccc(C=O)c1", "product": "CC(=O)OCOC(=[OH+])c1cccc(C=O)c1", "proton_affinity_kcal_per_mol": 205.9}
{"substituent": "carbamoyl", "molecule": "CC(=O)OCOC(=O)c1cccc(C(N)=O)c1", "product": "CC(=O)OCOC(=[OH+])c1cccc(C(N)=O)c1", "proton_affinity_kcal_per_mol": 206.9}
{"substituent": "carboxy", "molecule": "CC(=O)OCOC(=O)c1cccc(C(=O)O)c1", "product": "CC(=O)OCOC(=[OH+])c1cccc(C(=O)O)c1", "proton_affinity_kcal_per_mol": 207.7}
{"substituent": "mercapto", "molecule": "CC(=O)OCOC(=O)c1cccc(S)c1", "product": "CC(=O)OCOC(=[OH+])c1cccc(S)c1", "proton_affinity_kcal_per_mol": 209.6}
{"substituent": "acetoxy", "molecule": "CC(=O)OCOC(=O)c1cccc(OC(C)=O)c1", "product": "CC(=O)OCOC(=[OH+])c1cccc(OC(C)=O)c1", "proton_affinity_kcal_per_mol": 211.5}